A distorted molecule: computed positions (Å), displacements from the relaxed shape (Å), forces (eV/Å, ±0.009) and work on the way back, half of force times distance (eV); atoms in the order of the SMILES, hydrogens last

**C#CC[C@H]1CC[C@H](CF)C1**

atom,x (Å),y (Å),z (Å),dx (Å),dy (Å),dz (Å),Fx (eV/Å),Fy (eV/Å),Fz (eV/Å),work (eV)
C1,-2.77,1.50,1.27,0.00,0.00,0.00,-10.39,0.43,20.01,0.00
C2,-2.28,1.48,0.32,-0.06,0.00,0.13,11.90,-0.53,-22.80,1.84
C3,-1.52,1.44,-1.09,0.00,0.00,0.00,-1.10,0.02,2.26,0.00
C4,-0.20,0.66,-1.02,0.00,0.00,0.00,-0.29,0.10,0.21,0.00
C5,0.83,1.27,-0.06,0.00,0.00,0.00,0.02,0.00,-0.02,0.00
C6,1.69,0.09,0.36,0.00,0.00,0.00,0.03,-0.02,0.01,0.00
C7,0.65,-1.01,0.58,0.00,0.00,0.00,0.00,0.00,0.01,0.00
C8,1.22,-2.41,0.65,0.00,0.00,0.00,0.00,0.02,-0.02,0.00
F9,1.88,-2.72,-0.54,0.00,0.00,0.00,-0.01,0.00,0.01,0.00
C10,-0.37,-0.81,-0.55,0.00,0.00,0.00,0.00,-0.01,0.01,0.00
H11,-3.27,1.54,2.20,0.00,0.00,0.00,0.06,-0.02,-0.07,0.00
H12,-2.18,0.98,-1.83,0.00,0.00,0.00,-0.10,0.00,0.21,0.00
H13,-1.33,2.46,-1.42,0.00,0.00,0.00,-0.10,0.00,0.21,0.00
H14,0.22,0.66,-2.03,0.00,0.00,0.00,-0.02,0.01,-0.02,0.00
H15,0.31,1.68,0.81,0.00,0.00,0.00,-0.02,0.01,0.00,0.00
H16,1.39,2.08,-0.52,0.00,0.00,0.00,0.00,0.00,0.01,0.00
H17,2.36,-0.20,-0.45,0.00,0.00,0.00,-0.01,0.00,0.01,0.00
H18,2.29,0.29,1.25,0.00,0.00,0.00,0.00,0.00,0.00,0.00
H19,0.15,-0.83,1.54,0.00,0.00,0.00,0.01,-0.01,-0.01,0.00
H20,1.95,-2.50,1.45,0.00,0.00,0.00,0.01,0.00,0.01,0.00
H21,0.43,-3.15,0.79,0.00,0.00,0.00,0.00,0.00,0.00,0.00
H22,-1.38,-1.00,-0.21,0.00,0.00,0.00,0.01,0.00,-0.01,0.00
H23,-0.15,-1.49,-1.37,0.00,0.00,0.00,0.00,-0.01,0.01,0.00

Sum of the work: 1.84 eV. Energy above the relaxed shape: 1.68 eV